Proton affinities (computed, gas phase, 298.15 K, machine-learned potential, ±0.6 kcal/mol)

**COC1CC2CSCN(CO)C21SCn1cccn1**

ion formed,atom,proton affinity (kcal/mol)
COC1CC2CSCN(CO)C21SCn1ccc[nH+]1,N,236.6
COC1CC2CSC[NH+](CO)C21SCn1cccn1,N,232.8
COC1CC2C[SH+]CN(CO)C21SCn1cccn1,S,207.1

**COC1CC2N([Si](C)(C)C)CCC2(NN)C1**

ion formed,atom,proton affinity (kcal/mol)
COC1CC2[NH+]([Si](C)(C)C)CCC2(NN)C1,N,239.8
COC1CC2N([Si](C)(C)C)CCC2([NH2+]N)C1,N,234.7

**COC1CCC(CN)COC(OC(F)(F)F)C1**

ion formed,atom,proton affinity (kcal/mol)
COC1CCC(C[NH3+])COC(OC(F)(F)F)C1,N,224.7